Effects of one substituent, computed (isolated molecules, 298.15 K, machine-learned potential, ±3 kJ/mol)

Bond dissociation enthalpy

substituent: molecule, product, bond dissociation enthalpy (kJ/mol)
- methylthio: COC(=O)CCCCCSC, [CH2]C(=O)OC + [CH2]CCCSC, 361
- hydroxymethyl: COC(=O)CCCCCCO, [CH2]C(=O)OC + [CH2]CCCCO, 359
- methylsulfonyl: COC(=O)CCCCCS(C)(=O)=O, [CH2]C(=O)OC + [CH2]CCCS(C)(=O)=O, 370
- trifluoromethyl: COC(=O)CCCCCC(F)(F)F, [CH2]C(=O)OC + [CH2]CCCC(F)(F)F, 359
- carboxy: COC(=O)CCCCCC(=O)O, [CH2]C(=O)OC + [CH2]CCCC(=O)O, 360
- benzyl: COC(=O)CCCCCCc1ccccc1, [CH2]C(=O)OC + [CH2]CCCCc1ccccc1, 359
- acetoxy: COC(=O)CCCCCOC(C)=O, [CH2]C(=O)OC + [CH2]CCCOC(C)=O, 360
- acetamido: COC(=O)CCCCCNC(C)=O, [CH2]C(=O)OC + [CH2]CCCNC(C)=O, 372
- chloro: COC(=O)CCCCCCl, [CH2]C(=O)OC + [CH2]CCCCl, 361
- hydroxy: COC(=O)CCCCCO, [CH2]C(=O)OC + [CH2]CCCO, 369
- H: CCCCCC(=O)OC, [CH2]CCC + [CH2]C(=O)OC, 359
- acetyl: COC(=O)CCCCCC(C)=O, [CH2]C(=O)OC + [CH2]CCCC(C)=O, 360
- vinyl: C=CCCCCCC(=O)OC, [CH2]CCCC=C + [CH2]C(=O)OC, 359
- dimethylamino: COC(=O)CCCCCN(C)C, [CH2]C(=O)OC + [CH2]CCCN(C)C, 359
- isopropyl: COC(=O)CCCCCC(C)C, [CH2]C(=O)OC + [CH2]CCCC(C)C, 359
- methoxycarbonyl: COC(=O)CCCCCC(=O)OC, [CH2]C(=O)OC + [CH2]CCCC(=O)OC, 361
- methoxy: COCCCCCC(=O)OC, [CH2]CCCOC + [CH2]C(=O)OC, 358
- bromo: COC(=O)CCCCCBr, [CH2]C(=O)OC + [CH2]CCCBr, 360
- cyclopropyl: COC(=O)CCCCCC1CC1, [CH2]C(=O)OC + [CH2]CCCC1CC1, 360
- fluoro: COC(=O)CCCCCF, [CH2]C(=O)OC + [CH2]CCCF, 358
- ethynyl: C#CCCCCCC(=O)OC, C#CCCC[CH2] + [CH2]C(=O)OC, 361
- mercapto: COC(=O)CCCCCS, [CH2]C(=O)OC + [CH2]CCCS, 364
- carbamoyl: COC(=O)CCCCCC(N)=O, [CH2]C(=O)OC + [CH2]CCCC(N)=O, 363
- formyl: COC(=O)CCCCCC=O, [CH2]C(=O)OC + [CH2]CCCC=O, 361
- tert-butyl: COC(=O)CCCCCC(C)(C)C, [CH2]C(=O)OC + [CH2]CCCC(C)(C)C, 360
- methyl: CCCCCCC(=O)OC, [CH2]CCCC + [CH2]C(=O)OC, 359
- aminomethyl: COC(=O)CCCCCCN, [CH2]C(=O)OC + [CH2]CCCCN, 358
- ethyl: CCCCCCCC(=O)OC, [CH2]CCCCC + [CH2]C(=O)OC, 360
- phenyl: COC(=O)CCCCCc1ccccc1, [CH2]C(=O)OC + [CH2]CCCc1ccccc1, 362
- cyano: COC(=O)CCCCCC#N, [CH2]C(=O)OC + [CH2]CCCC#N, 359
- nitro: COC(=O)CCCCC[N+](=O)[O-], [CH2]C(=O)OC + [CH2]CCC[N+](=O)[O-], 362
- amino: COC(=O)CCCCCN, [CH2]C(=O)OC + [CH2]CCCN, 361

Diels-Alder reaction with 1,3-butadiene with C=CC=C

substituent: molecule, product, reaction enthalpy (kJ/mol)
- trifluoromethyl: C=CC(OC(=O)CC(F)(F)F)c1ccc(Cl)cc1, O=C(CC(F)(F)F)OC(c1ccc(Cl)cc1)C1CC=CCC1, -176
- tert-butyl: C=CC(OC(=O)CC(C)(C)C)c1ccc(Cl)cc1, CC(C)(C)CC(=O)OC(c1ccc(Cl)cc1)C1CC=CCC1, -174
- bromo: C=CC(OC(=O)CBr)c1ccc(Cl)cc1, O=C(CBr)OC(c1ccc(Cl)cc1)C1CC=CCC1, -174
- H: C=CC(OC(C)=O)c1ccc(Cl)cc1, CC(=O)OC(c1ccc(Cl)cc1)C1CC=CCC1, -174
- acetyl: C=CC(OC(=O)CC(C)=O)c1ccc(Cl)cc1, CC(=O)CC(=O)OC(c1ccc(Cl)cc1)C1CC=CCC1, -171
- methyl: C=CC(OC(=O)CC)c1ccc(Cl)cc1, CCC(=O)OC(c1ccc(Cl)cc1)C1CC=CCC1, -174
- ethynyl: C#CCC(=O)OC(C=C)c1ccc(Cl)cc1, C#CCC(=O)OC(c1ccc(Cl)cc1)C1CC=CCC1, -175
- 2-hydroxyethyl: C=CC(OC(=O)CCCO)c1ccc(Cl)cc1, O=C(CCCO)OC(c1ccc(Cl)cc1)C1CC=CCC1, -169